Computed electron affinities of radicals (isolated molecules, 298.15 K, ±0.02 eV)

radical: anion, electron affinity (eV)
NC1CCCC1OS([O])(=O)=O: NC1CCCC1OS(=O)(=O)[O-], 4.480